# Conformers, calculated (isolated molecules, atoms numbered as in the SMILES, hydrogens last, ±0.4 kJ/mol)

## COc1ccc([C@H]2O[C@H]2OC(C)=O)cc1

conformer: shape, ΔE (kJ/mol)
1: C1-O2-C3-C4 1°; C5-C6-C7-O8 170°; O8-C9-O10-C11 151°; C9-O10-C11-C12 -175°, 0.00
2: C1-O2-C3-C4 0°; C5-C6-C7-O8 -8°; O8-C9-O10-C11 150°; C9-O10-C11-C12 -174°, 0.31
3: C1-O2-C3-C4 180°; C5-C6-C7-O8 -15°; O8-C9-O10-C11 -94°; C9-O10-C11-C12 180°, 2.43
4: C1-O2-C3-C4 1°; C5-C6-C7-O8 163°; O8-C9-O10-C11 -95°; C9-O10-C11-C12 178°, 2.45

## COc1ccc([C@H]2O[C@@H]2OC(C)=O)cc1

1: C1-O2-C3-C4 0°; C5-C6-C7-O8 -20°; O8-C9-O10-C11 93°; C9-O10-C11-C12 -178°, 0.00
2: C1-O2-C3-C4 0°; C5-C6-C7-O8 155°; O8-C9-O10-C11 94°; C9-O10-C11-C12 -178°, 0.18
3: C1-O2-C3-C4 -179°; C5-C6-C7-O8 163°; O8-C9-O10-C11 -167°; C9-O10-C11-C12 -178°, 3.88
4: C1-O2-C3-C4 1°; C5-C6-C7-O8 161°; O8-C9-O10-C11 -167°; C9-O10-C11-C12 -177°, 3.97

## COc1ccc([C@H]2O[C@@H]2P(C)C)cc1

1: C1-O2-C3-C4 1°; C5-C6-C7-O8 158°; O8-C9-P10-C11 -38°, 0.00
2: C1-O2-C3-C4 -180°; C5-C6-C7-O8 160°; O8-C9-P10-C11 -38°, 0.21
3: C1-O2-C3-C4 0°; C5-C6-C7-O8 159°; O8-C9-P10-C11 -176°, 3.03
4: C1-O2-C3-C4 -179°; C5-C6-C7-O8 164°; O8-C9-P10-C11 85°, 3.28